## Bond lengths and angles, computed (isolated molecules, atoms numbered as in the SMILES, hydrogens last)

### O[C@H](C1CCC1)[C@@H](O)CF

bond,length (Å)
O1-C2,1.418
C2-C3,1.512
C3-C4,1.545
C4-C5,1.543
C5-C6,1.544
C2-C7,1.523
C7-O8,1.421
C7-C9,1.510
C9-F10,1.397
C6-C3,1.551

angle,value (degrees)
O1-C2-C3,108.7
O1-C2-C7,110.1
C3-C2-C7,114.4
C2-C3-C4,117.1
C2-C3-C6,120.8
C4-C3-C6,88.0
C3-C4-C5,88.4
C4-C5-C6,88.3
C5-C6-C3,88.2
C2-C7-O8,105.6
C2-C7-C9,113.3
O8-C7-C9,109.7
C7-C9-F10,107.7

### O[C@@H]([C@@H](O)CF)[C@H]1CO1

bond,length (Å)
O1-C2,1.410
C2-C3,1.517
C3-O4,1.415
C3-C5,1.508
C5-F6,1.394
C2-C7,1.510
C7-C8,1.458
C8-O9,1.440
O9-C7,1.432

angle,value (degrees)
O1-C2-C3,107.6
O1-C2-C7,111.0
C3-C2-C7,111.1
C2-C3-O4,106.6
C2-C3-C5,111.1
O4-C3-C5,110.8
C3-C5-F6,107.8
C2-C7-C8,120.8
C2-C7-O9,113.6
C8-C7-O9,59.8
C7-C8-O9,59.2
C8-O9-C7,61.0